# Computed enthalpies of isomers (isolated molecules, 298.15 K)

## C7H15NO2S (±0.9 kJ/mol)

isomer: enthalpy above the lowest of these (kJ/mol)
C[S@](=O)C[C@H](N=O)C(C)(C)C: 0
C[S@](=O)C[C@@H](N=O)C(C)(C)C: 2

## C7H12O2 (±1.7 kJ/mol)

C=CC(O)(O)CC(=C)C: 0
CC#CCC(O)(O)CC: 35
C#CCCC(O)(O)CC: 50
C#CCC(O)(O)CCC: 53

## C5H11NO2 (±1.5 kJ/mol)

CC(=O)OCCCN: 0
CN(C)CC(=O)CO: 97
N/C=C\OCCCO: 132
CO[C@H]1C[N@]1CCO: 210
CCC[C@H](C)ON=O: 252
C[N+](C)([O-])CCC=O: 287

## C6H13NO3S (±2 kJ/mol)

C[S@](=O)N(C(=O)O)C(C)(C)C: 0
CS[C@H](O)C(=O)OCN(C)C: 40
CC(C)CS(=O)(=O)NCC=O: 52
CC(=O)O[C@H](CCN)[S@@](C)=O: 59

## C8H13NO3 (±0.9 kJ/mol)

CC[C@H]1CCC(=O)[C@H]([N+](=O)[O-])C1: 0
CC[C@H]1CCC(=O)[C@@H]([N+](=O)[O-])C1: 0

## C14H17NO2 (±1.1 kJ/mol)

C#CCC/C(=N\Cc1ccc(OC)cc1)OC: 0
C#CCC/C(=N/Cc1ccc(OC)cc1)OC: 20

## C5H9ClOS2 (±1.7 kJ/mol)

CC(=O)CSSCCCl: 0
CC(=O)CCSSCCl: 1
ClCCSSC[C@H]1CO1: 118

## C12H13N (±1 kJ/mol)

C#CC[N@]1C[C@H]1c1ccc(C)cc1: 0
C#CC[N@]1C[C@@H]1c1ccc(C)cc1: 14